# Computed bond dissociation enthalpies (isolated molecules, 298.15 K, some bonds left out, ±3 kJ/mol)

## O=C(Nc1ccnnc1)c1ccnc2ccnnc12

bond,radicals formed,bond dissociation enthalpy (kJ/mol)
C-N,O=[C]c1ccnc2ccnnc12 + [NH]c1ccnnc1,372
N-H,O=C([N]c1ccnnc1)c1ccnc2ccnnc12 + hydrogen atom ([H]),449
C-C,O=[C]Nc1ccnnc1 + [c]1ccnc2ccnnc12,449
C-H,O=C(Nc1ccnnc1)c1c[c]nc2ccnnc12 + hydrogen atom ([H]),450
C-H,O=C(Nc1[c]nncc1)c1ccnc2ccnnc12 + hydrogen atom ([H]),452
C-H,O=C(Nc1c[c]nnc1)c1ccnc2ccnnc12 + hydrogen atom ([H]),456
C-H,O=C(Nc1ccnnc1)c1ccnc2c[c]nnc12 + hydrogen atom ([H]),467
C-H,O=C(Nc1[c]cnnc1)c1ccnc2ccnnc12 + hydrogen atom ([H]),472
C-H,O=C(Nc1ccnnc1)c1ccnc2[c]cnnc12 + hydrogen atom ([H]),479
C-N,[NH]C(=O)c1ccnc2ccnnc12 + [c]1ccnnc1,483
C-H,O=C(Nc1ccnnc1)c1[c]cnc2ccnnc12 + hydrogen atom ([H]),486

## O=C(Nc1ccnnc1C(F)(F)F)c1ccccc1

bond,radicals formed,bond dissociation enthalpy (kJ/mol)
C-N,O=[C]c1ccccc1 + [NH]c1ccnnc1C(F)(F)F,373
C-C,O=C(Nc1[c]nncc1)c1ccccc1 + F[C](F)F,426
N-H,O=C([N]c1ccnnc1C(F)(F)F)c1ccccc1 + hydrogen atom ([H]),431
C-C,O=[C]Nc1ccnnc1C(F)(F)F + phenyl radical ([c]1ccccc1),432
C-H,O=C(Nc1c[c]nnc1C(F)(F)F)c1ccccc1 + hydrogen atom ([H]),460
C-N,[NH]C(=O)c1ccccc1 + FC(F)(F)c1[c]ccnn1,460
C-H,O=C(Nc1ccnnc1C(F)(F)F)c1[c]cccc1 + hydrogen atom ([H]),464
C-H,O=C(Nc1[c]cnnc1C(F)(F)F)c1ccccc1 + hydrogen atom ([H]),472
C-H,O=C(Nc1ccnnc1C(F)(F)F)c1c[c]ccc1 + hydrogen atom ([H]),473
C-H,O=C(Nc1ccnnc1C(F)(F)F)c1cc[c]cc1 + hydrogen atom ([H]),473
C-F,O=C(Nc1ccnnc1[C](F)F)c1ccccc1 + fluorine atom ([F]),502

## O=C(Nc1ccno1)n1nc(O)nc1OC(F)(F)F

bond,radicals formed,bond dissociation enthalpy (kJ/mol)
C-O,[O]c1nc(O)nn1C(=O)Nc1ccno1 + F[C](F)F,297
C-N,O=[C]Nc1ccno1 + OC1=N[N]C(OC(F)(F)F)=N1,351
C-N,O=[C]n1nc(O)nc1OC(F)(F)F + [NH]c1ccno1,354
O-H,[O]c1nc(OC(F)(F)F)n(C(=O)Nc2ccno2)n1 + hydrogen atom ([H]),384
N-H,O=C([N]c1ccno1)n1nc(O)nc1OC(F)(F)F + hydrogen atom ([H]),412
C-O,O=C(Nc1ccno1)n1[c]nc(O)n1 + [O]C(F)(F)F,473
C-H,O=C(Nc1c[c]no1)n1nc(O)nc1OC(F)(F)F + hydrogen atom ([H]),489
C-O,O=C(Nc1ccno1)n1n[c]nc1OC(F)(F)F + hydroxyl radical ([OH]),511
C-H,O=C(Nc1[c]cno1)n1nc(O)nc1OC(F)(F)F + hydrogen atom ([H]),515
C-F,O=C(Nc1ccno1)n1nc(O)nc1O[C](F)F + fluorine atom ([F]),531

## O=C(Nc1ccns1)c1cc[nH]n1

bond,radicals formed,bond dissociation enthalpy (kJ/mol)
C-N,O=[C]c1cc[nH]n1 + [NH]c1ccns1,363
N-H,O=C([N]c1ccns1)c1cc[nH]n1 + hydrogen atom ([H]),407
N-H,O=C(Nc1ccns1)C1=N[N]C=C1 + hydrogen atom ([H]),457
C-H,O=C(Nc1c[c]ns1)c1cc[nH]n1 + hydrogen atom ([H]),460
C-C,O=[C]Nc1ccns1 + [c]1cc[nH]n1,472
C-H,O=C(Nc1[c]cns1)c1cc[nH]n1 + hydrogen atom ([H]),489
C-N,[NH]C(=O)c1cc[nH]n1 + [c]1ccns1,495
C-H,O=C(Nc1ccns1)c1c[c][nH]n1 + hydrogen atom ([H]),504
C-H,O=C(Nc1ccns1)c1[c]c[nH]n1 + hydrogen atom ([H]),514

## O=C(Nc1ccns1)c1nnn[nH]1

bond,radicals formed,bond dissociation enthalpy (kJ/mol)
C-N,O=[C]c1nnn[nH]1 + [NH]c1ccns1,377
N-H,O=C([N]c1ccns1)c1nnn[nH]1 + hydrogen atom ([H]),408
C-H,O=C(Nc1c[c]ns1)c1nnn[nH]1 + hydrogen atom ([H]),463
C-C,O=[C]Nc1ccns1 + [c]1nnn[nH]1,477
N-H,O=C(Nc1ccns1)C1=NN=N[N]1 + hydrogen atom ([H]),484
C-H,O=C(Nc1[c]cns1)c1nnn[nH]1 + hydrogen atom ([H]),491
C-N,[NH]C(=O)c1nnn[nH]1 + [c]1ccns1,498

## O=C(Nc1ccoc1)NC1CCC(CCO)C1

bond,radicals formed,bond dissociation enthalpy (kJ/mol)
C-N,O=[C]NC1CCC(CCO)C1 + [NH]c1ccoc1,342
C-C,O=C(Nc1ccoc1)NC1C[CH]CC1 + [CH2]CO,369
C-C,[CH2]C1CCC(NC(=O)Nc2ccoc2)C1 + [CH2]O,372
C-N,[NH]C(=O)Nc1ccoc1 + OCCC1C[CH]CC1,372
N-H,O=C([N]c1ccoc1)NC1CCC(CCO)C1 + hydrogen atom ([H]),375
C-H,O=C(Nc1ccoc1)NC1CCC(C[CH]O)C1 + hydrogen atom ([H]),389
C-H,O=C(Nc1ccoc1)NC1CC[C](CCO)C1 + hydrogen atom ([H]),389
C-H,O=C(N[C]1CCC(CCO)C1)Nc1ccoc1 + hydrogen atom ([H]),396
C-N,O=[C]Nc1ccoc1 + [NH]C1CCC(CCO)C1,400
C-O,[CH2]CC1CCC(NC(=O)Nc2ccoc2)C1 + hydroxyl radical ([OH]),405
C-H,O=C(Nc1ccoc1)NC1[CH]C(CCO)CC1 + hydrogen atom ([H]),407
C-H,O=C(Nc1ccoc1)NC1C[CH]C(CCO)C1 + hydrogen atom ([H]),408
C-H,O=C(Nc1ccoc1)NC1CCC([CH]CO)C1 + hydrogen atom ([H]),414
C-H,O=C(Nc1ccoc1)NC1[CH]CC(CCO)C1 + hydrogen atom ([H]),415
N-H,O=C([N]C1CCC(CCO)C1)Nc1ccoc1 + hydrogen atom ([H]),425
O-H,[O]CCC1CCC(NC(=O)Nc2ccoc2)C1 + hydrogen atom ([H]),454
C-N,[NH]C(=O)NC1CCC(CCO)C1 + [c]1ccoc1,470
C-H,O=C(Nc1c[c]oc1)NC1CCC(CCO)C1 + hydrogen atom ([H]),501
C-H,O=C(Nc1[c]coc1)NC1CCC(CCO)C1 + hydrogen atom ([H]),502
C-H,O=C(Nc1[c]occ1)NC1CCC(CCO)C1 + hydrogen atom ([H]),510

## O=C(Nc1ccsc1)NC1CCOCC2SCCC12

bond,radicals formed,bond dissociation enthalpy (kJ/mol)
C-N,O=[C]NC1CCOCC2SCCC12 + [NH]c1ccsc1,335
C-N,[NH]C(=O)Nc1ccsc1 + [CH]1CCOCC2SCCC12,363
C-H,O=C(Nc1ccsc1)NC1CCOC[C]2SCCC21 + hydrogen atom ([H]),366
N-H,O=C([N]c1ccsc1)NC1CCOCC2SCCC12 + hydrogen atom ([H]),369
C-H,O=C(Nc1ccsc1)NC1CCOCC2S[CH]CC12 + hydrogen atom ([H]),390
C-H,O=C(N[C]1CCOCC2SCCC12)Nc1ccsc1 + hydrogen atom ([H]),392
C-H,O=C(Nc1ccsc1)NC1CCO[CH]C2SCCC12 + hydrogen atom ([H]),396
C-N,O=[C]Nc1ccsc1 + [NH]C1CCOCC2SCCC12,397
C-H,O=C(Nc1ccsc1)NC1CCOCC2SCC[C]12 + hydrogen atom ([H]),399
C-H,O=C(Nc1ccsc1)NC1C[CH]OCC2SCCC12 + hydrogen atom ([H]),401
C-H,O=C(Nc1ccsc1)NC1[CH]COCC2SCCC12 + hydrogen atom ([H]),412
N-H,O=C([N]C1CCOCC2SCCC12)Nc1ccsc1 + hydrogen atom ([H]),418
C-H,O=C(Nc1ccsc1)NC1CCOCC2SC[CH]C12 + hydrogen atom ([H]),418
C-N,[NH]C(=O)NC1CCOCC2SCCC12 + [c]1ccsc1,448
C-H,O=C(Nc1[c]csc1)NC1CCOCC2SCCC12 + hydrogen atom ([H]),485
C-H,O=C(Nc1c[c]sc1)NC1CCOCC2SCCC12 + hydrogen atom ([H]),494
C-H,O=C(Nc1[c]scc1)NC1CCOCC2SCCC12 + hydrogen atom ([H]),498

## O=C(Nc1ccsn1)n1nnc(S(=O)(=O)c2cnc[nH]2)n1

bond,radicals formed,bond dissociation enthalpy (kJ/mol)
C-S,O=C(Nc1ccsn1)n1n[c]nn1 + O=[S](=O)c1cnc[nH]1,346
C-S,O=C(Nc1ccsn1)n1nnc([S](=O)=O)n1 + [c]1cnc[nH]1,386
C-N,O=[C]n1nnc(S(=O)(=O)c2cnc[nH]2)n1 + [NH]c1ccsn1,394
C-N,O=[C]Nc1ccsn1 + O=S(=O)(C1=N[N]N=N1)c1cnc[nH]1,418
N-H,O=C(Nc1ccsn1)n1nnc(S(=O)(=O)C2=CN=C[N]2)n1 + hydrogen atom ([H]),428
N-H,O=C([N]c1ccsn1)n1nnc(S(=O)(=O)c2cnc[nH]2)n1 + hydrogen atom ([H]),436
C-H,O=C(Nc1c[c]sn1)n1nnc(S(=O)(=O)c2cnc[nH]2)n1 + hydrogen atom ([H]),492
C-H,O=C(Nc1ccsn1)n1nnc(S(=O)(=O)c2cn[c][nH]2)n1 + hydrogen atom ([H]),494
C-H,O=C(Nc1[c]csn1)n1nnc(S(=O)(=O)c2cnc[nH]2)n1 + hydrogen atom ([H]),494
C-H,O=C(Nc1ccsn1)n1nnc(S(=O)(=O)c2[c]nc[nH]2)n1 + hydrogen atom ([H]),497